**Interaction energies of C=C(C)C1C=C1 and Oc1ccccc1 (phenol), C···H (computed, isolated molecules, molecules kept rigid in the shapes that they have in contact, zero with the same shapes far apart, ±0.004 eV)**

distance (Å): energy (eV)
- 1.94: -0.172
- 2.14: -0.272
- 2.34: -0.296
- 2.54: -0.282
- 2.74: -0.252
- 3.04: -0.201
- 3.34: -0.154
- 3.84: -0.095
- 4.34: -0.057
- 5.34: -0.021
- 6.34: -0.008
- 8.34: -0.002